Relaxed molecules: computed positions (Å); atoms in the order of the SMILES, hydrogens last

atom x y z
N1 2.154 -1.675 -0.981
C2 2.457 -0.404 -0.325
C3 1.374 -0.059 0.685
C4 0.014 0.141 0.032
C5 -1.075 0.483 1.026
Cl6 -1.463 -0.942 2.057
C7 -2.374 0.946 0.422
C8 -2.762 0.645 -0.952
O9 -2.263 1.942 -0.592
H10 2.852 -1.888 -1.680
H11 2.186 -2.427 -0.303
H12 3.429 -0.398 0.181
H13 2.491 0.368 -1.096
H14 1.310 -0.857 1.430
H15 1.662 0.849 1.219
H16 0.070 0.970 -0.679
H17 -0.259 -0.755 -0.524
H18 -0.726 1.245 1.724
H19 -3.161 1.133 1.144
H20 -3.812 0.620 -1.206
H21 -2.102 0.065 -1.583

Bonds of each atom but hydrogen, with their lengths:
N1: C2 1.462, H10 1.011, H11 1.013
C2: N1 1.462, C3 1.521, H12 1.096, H13 1.092
C3: C2 1.521, C4 1.522, H14 1.094, H15 1.092
C4: C3 1.522, C5 1.514, H16 1.094, H17 1.089
C5: C4 1.514, Cl6 1.801, C7 1.506, H18 1.091
Cl6: C5 1.801
C7: C5 1.506, C8 1.459, O9 1.426, H19 1.084
C8: C7 1.459, O9 1.436, H20 1.081, H21 1.082
O9: C7 1.426, C8 1.436

SMILES: NCCC[C@H](Cl)[C@@H]1CO1


atom x y z
O1 0.410 -2.404 0.122
C2 0.293 -1.303 0.592
N3 0.057 -1.030 1.932
C4 -0.164 0.303 2.207
O5 -0.417 0.775 3.285
C6 -0.132 1.056 0.876
O7 -1.464 1.386 0.537
C8 0.416 0.037 -0.124
C9 -0.220 0.040 -1.482
C10 0.524 -0.457 -2.632
O11 0.357 0.950 -2.417
H12 -0.029 -1.755 2.627
H13 0.491 1.948 0.956
H14 -1.820 1.923 1.251
H15 1.486 0.211 -0.259
H16 -1.301 0.003 -1.500
H17 1.531 -0.827 -2.489
H18 -0.016 -0.856 -3.479

Bonds of each atom but hydrogen, with their lengths:
O1: C2 1.203
C2: O1 1.203, N3 1.388, C8 1.524
N3: C2 1.388, C4 1.379, H12 1.008
C4: N3 1.379, O5 1.204, C6 1.530
O5: C4 1.204
C6: C4 1.530, O7 1.414, C8 1.529, H13 1.091
O7: C6 1.414, H14 0.962
C8: C2 1.524, C6 1.529, C9 1.500, H15 1.092
C9: C8 1.500, C10 1.457, O11 1.427, H16 1.082
C10: C9 1.457, O11 1.433, H17 1.082, H18 1.081
O11: C9 1.427, C10 1.433

Double bonds: O1=C2, C4=O5

SMILES: O=C1NC(=O)[C@H](O)[C@@H]1[C@@H]1CO1